Enthalpies of isomers, computed (isolated molecules, 298.15 K, from a machine-learned potential, ±1.1 kJ/mol)

**C10H10O3**

| isomer | enthalpy above the lowest of these (kJ/mol) |
| --- | --- |
| O=C(O)/C=C\[C@H]1C[C@H]1c1ccco1 | 4 |
| O=C(O)/C=C\[C@H]1C[C@@H]1c1ccco1 | 4 |
| O=C(O)/C=C/[C@H]1C[C@H]1c1ccco1 | 2 |
| O=C(O)/C=C/[C@H]1C[C@@H]1c1ccco1 | 0 |

**C16H24N2**

| isomer | enthalpy above the lowest of these (kJ/mol) |
| --- | --- |
| c1ccc(NNC[C@]23CCCC[C@@H]2CCC3)cc1 | 10 |
| c1ccc(NNC[C@]23CCCC[C@H]2CCC3)cc1 | 0 |

**C11H13N3O2**

| isomer | enthalpy above the lowest of these (kJ/mol) |
| --- | --- |
| NC(=O)/C(=C\c1cccnn1)[C@H]1CCCO1 | 3 |
| NC(=O)/C(=C/c1cccnn1)[C@H]1CCCO1 | 0 |